## Electron affinities of radicals (computed, gas phase, 298.15 K, ±0.5 kcal/mol)

radical,anion,electron affinity (kcal/mol)
[CH2]C(=O)Oc1ccc(Cl)nn1,[CH2-]C(=O)Oc1ccc(Cl)nn1,62.3